Isomers (calculated, gas phase, 298.15 K)

C7H12Cl2O (±0.2 kcal/mol):

isomer: ΔH relative to the lowest isomer listed (kcal/mol)
- CO[C@@H]1CCC[C@@H](Cl)[C@@H]1Cl: 0.0
- CO[C@@H]1CCC[C@H](Cl)[C@@H]1Cl: 1.2
- CO[C@@H]1CCC[C@H](Cl)[C@H]1Cl: 1.3
- CO[C@@H]1CCC[C@@H](Cl)[C@H]1Cl: 1.5

C11H12O (±0.2 kcal/mol):

- C=C(/C=C/CO)c1ccccc1: 0.0
- C=C(/C=C\CO)c1ccccc1: 1.7

C9H10FNO (±0.2 kcal/mol):

- Nc1ccc(/C=C/[C@@H](O)F)cc1: 0.0
- Nc1ccc(/C=C\[C@@H](O)F)cc1: 1.9

C18H16N2O2S (±1 kcal/mol):

- CSc1ccc2c(c1)ncc1cccc(NC(=O)CC(C)=O)c12: 0.0
- O=S(=O)(Nc1nccc2ccccc12)c1cccc2c1CCC2: 12.5
- O=S(=O)(Nc1ccccc1)c1cncc2ccc3c(c12)CCC3: 23.3
- CNc1ccc(/C=N\OCC(=O)c2ccc3ccccc3c2)s1: 64.4
- C#Cc1c(OC)coc1Sc1nc2ccccc2cc1N(C)C: 95.7

C10H13NO2 (±0.6 kcal/mol):

- CO/C(Cc1ccc(C)cc1)=N/O: 0.0
- C#CC/C=C/[C@@H](NC(C)=O)OC=C: 24.8

C9H17N7 (±0.3 kcal/mol):

- CNC[C@@H]1NC[C@@H](N)c2ncnc(NN)c21: 0.0
- CNC[C@@H]1NC[C@H](N)c2ncnc(NN)c21: 0.9

C12H20 (±0.2 kcal/mol):

- C#C[C@@H]1CCCCC[C@H]1C(C)C: 0.0
- C#C[C@@H]1CCCCC[C@@H]1C(C)C: 0.6

C14H16O (±0.2 kcal/mol):

- C=CC/C(=C\Oc1ccccc1)C1CC1: 0.0
- C=CC/C(=C/Oc1ccccc1)C1CC1: 0.7